Conformers, calculated (isolated molecules, atoms numbered as in the SMILES, hydrogens last, machine-learned potential, ±0.1 kcal/mol)

**CS[C@@]1(NO)C[C@@H](C(=O)[C@@H](CS)Nc2ccncn2)NCN1**

conformer: shape | ΔE (kcal/mol)
1: C1-S2-C3-N4 71°; S2-C3-N4-O5 -54°; C3-N4-O5-H27 -110°; C6-C7-C8-O9 96°; C7-C8-C10-C11 -174°; S2 on C3 equatorial; N4 on C3 axial; C8 on C7 equatorial | 0.00
2: C1-S2-C3-N4 -72°; S2-C3-N4-O5 -54°; C3-N4-O5-H27 -43°; C6-C7-C8-O9 -36°; C7-C8-C10-C11 109°; S2 on C3 equatorial; N4 on C3 axial; C8 on C7 equatorial; hydrogen bond O5-H···N22 2.14 Å | 2.57
3: C1-S2-C3-N4 46°; S2-C3-N4-O5 52°; C3-N4-O5-H27 126°; C6-C7-C8-O9 -93°; C7-C8-C10-C11 91°; S2 on C3 equatorial; N4 on C3 axial; C8 on C7 equatorial | 2.79
4: C1-S2-C3-N4 -32°; S2-C3-N4-O5 -67°; C3-N4-O5-H27 -37°; C6-C7-C8-O9 118°; C7-C8-C10-C11 -148°; hydrogen bond O5-H···N22 2.09 Å | 4.06
5: C1-S2-C3-N4 44°; S2-C3-N4-O5 47°; C3-N4-O5-H27 125°; C6-C7-C8-O9 -55°; C7-C8-C10-C11 85° | 5.37

**CS[C@@]1(NO)C[C@@H](C(=O)[C@H](CS)Nc2ccncn2)NCN1**

1: C1-S2-C3-N4 -177°; S2-C3-N4-O5 -61°; C3-N4-O5-H27 -128°; C6-C7-C8-O9 -23°; C7-C8-C10-C11 -71°; S2 on C3 equatorial; N4 on C3 axial; C8 on C7 equatorial | 0.00
2: C1-S2-C3-N4 -176°; S2-C3-N4-O5 -61°; C3-N4-O5-H27 -127°; C6-C7-C8-O9 -31°; C7-C8-C10-C11 -116°; S2 on C3 equatorial; N4 on C3 axial; C8 on C7 equatorial | 1.32
3: C1-S2-C3-N4 65°; S2-C3-N4-O5 76°; C3-N4-O5-H27 -101°; C6-C7-C8-O9 113°; C7-C8-C10-C11 -48°; S2 on C3 equatorial; N4 on C3 axial; C8 on C7 equatorial | 1.51
4: C1-S2-C3-N4 -55°; S2-C3-N4-O5 -71°; C3-N4-O5-H27 90°; C6-C7-C8-O9 112°; C7-C8-C10-C11 100°; hydrogen bond N22-H···O5 2.20 Å | 4.50
5: C1-S2-C3-N4 65°; S2-C3-N4-O5 73°; C3-N4-O5-H27 -98°; C6-C7-C8-O9 12°; C7-C8-C10-C11 101°; S2 on C3 equatorial; N4 on C3 axial; C8 on C7 equatorial; hydrogen bond N13-H···N20 2.02 Å | 4.57